# Proton affinities (calculated, isolated molecules, 298.15 K, ±1.9 kJ/mol)

## CS(=O)CCC(F)(F)F

| ion formed | atom | proton affinity (kJ/mol) |
| --- | --- | --- |
| CS(=[OH+])CCC(F)(F)F | O | 870.4 |

## CC(=O)CN=C=N

| ion formed | atom | proton affinity (kJ/mol) |
| --- | --- | --- |
| CC(=O)CN=C=[NH2+] | N | 883.1 |
| CC(=O)C[NH+]=C=N | N | 862.0 |
| CC(=[OH+])CN=C=N | O | 844.7 |